Vibrations (calculated, isolated molecules, harmonic)

**CC(=O)N/C=C/C=C/C=C\CC(=O)O, C10H13NO3**

Frequencies (harmonic, cm-1): 20, 31, 40, 43, 55, 60, 109, 132, 150, 186, 234, 252, 286, 352, 374, 423, 480, 484, 518, 522, 574, 611, 615, 637, 659, 726, 768, 839, 884, 905, 947, 953, 966, 982, 996, 1003, 1018, 1058, 1122, 1160, 1192, 1204, 1235, 1246, 1262, 1286, 1308, 1311, 1332, 1337, 1383, 1404, 1435, 1476, 1489, 1496, 1530, 1641, 1680, 1703, 1768, 1812, 3054, 3082, 3128, 3140, 3140, 3148, 3152, 3165, 3168, 3193, 3218, 3642, 3772
Zero-point energy: 572.5 kJ/mol
Entropy at 298.15 K (vibrations below 60 cm^-1 counted as 60): 534.9 J/(mol K)
Rotational constants (GHz): 1.961, 0.172, 0.162

**CC(=O)N/C=C/C=C\C=C/CC(=O)O, C10H13NO3**

Frequencies (harmonic, cm-1): 8, 29, 36, 43, 45, 64, 91, 108, 144, 168, 218, 252, 310, 360, 368, 456, 480, 500, 516, 529, 539, 609, 625, 649, 658, 728, 733, 806, 855, 908, 949, 951, 967, 993, 996, 1000, 1006, 1058, 1088, 1156, 1175, 1211, 1227, 1246, 1249, 1277, 1295, 1310, 1322, 1386, 1404, 1416, 1454, 1467, 1480, 1497, 1533, 1629, 1683, 1699, 1771, 1822, 3035, 3054, 3083, 3129, 3153, 3163, 3169, 3174, 3181, 3200, 3216, 3640, 3773
Zero-point energy: 571.4 kJ/mol
Entropy at 298.15 K (vibrations below 60 cm^-1 counted as 60): 537.6 J/(mol K)
Rotational constants (GHz): 3.457, 0.141, 0.136

**CC(=O)N/C=C/C=C/C=C/CCl, C9H12ClNO**

Frequencies (harmonic, cm-1): 24, 30, 38, 60, 66, 118, 124, 161, 199, 233, 251, 295, 364, 390, 409, 460, 515, 540, 567, 618, 651, 716, 813, 851, 885, 920, 942, 962, 981, 1006, 1020, 1057, 1100, 1149, 1166, 1188, 1208, 1238, 1264, 1280, 1303, 1314, 1319, 1329, 1373, 1407, 1477, 1491, 1496, 1529, 1653, 1690, 1707, 1768, 3057, 3089, 3134, 3139, 3142, 3146, 3149, 3152, 3160, 3166, 3218, 3645
Zero-point energy: 507.9 kJ/mol
Entropy at 298.15 K (vibrations below 60 cm^-1 counted as 60): 503.5 J/(mol K)
Rotational constants (GHz): 4.582, 0.148, 0.146

**CC(=O)N/C=C/C=C\C=C\CCl, C9H12ClNO**

Frequencies (harmonic, cm-1): 26, 29, 37, 61, 72, 116, 127, 161, 186, 221, 277, 298, 352, 405, 446, 496, 512, 527, 608, 626, 690, 716, 781, 852, 857, 916, 954, 955, 986, 1007, 1009, 1058, 1061, 1105, 1163, 1192, 1218, 1247, 1257, 1280, 1302, 1314, 1321, 1347, 1406, 1443, 1478, 1490, 1497, 1532, 1637, 1691, 1700, 1769, 3057, 3088, 3135, 3148, 3150, 3157, 3160, 3165, 3168, 3176, 3217, 3645
Zero-point energy: 508.9 kJ/mol
Entropy at 298.15 K (vibrations below 60 cm^-1 counted as 60): 503.3 J/(mol K)
Rotational constants (GHz): 2.263, 0.177, 0.168

**CC(=O)N/C=C/C=C/C=C\CF, C9H12FNO**

Frequencies (harmonic, cm-1): 22, 29, 40, 54, 65, 113, 131, 166, 221, 233, 275, 317, 371, 384, 476, 513, 521, 526, 618, 638, 656, 755, 838, 881, 945, 962, 983, 993, 1006, 1019, 1025, 1057, 1057, 1149, 1189, 1203, 1238, 1252, 1273, 1289, 1311, 1330, 1333, 1394, 1407, 1453, 1478, 1496, 1515, 1529, 1646, 1688, 1704, 1768, 3057, 3057, 3121, 3136, 3141, 3148, 3150, 3159, 3168, 3182, 3217, 3645
Zero-point energy: 512.7 kJ/mol
Entropy at 298.15 K (vibrations below 60 cm^-1 counted as 60): 495.5 J/(mol K)
Rotational constants (GHz): 4.112, 0.200, 0.192

**CC(=O)N/C=C/C=C\C=C/CF, C9H12FNO**

Frequencies (harmonic, cm-1): 18, 25, 41, 49, 59, 94, 148, 166, 180, 245, 296, 316, 373, 418, 499, 508, 525, 550, 618, 638, 712, 748, 807, 855, 946, 957, 978, 994, 1006, 1007, 1008, 1049, 1058, 1108, 1178, 1212, 1248, 1253, 1270, 1286, 1310, 1324, 1378, 1406, 1422, 1470, 1480, 1497, 1514, 1532, 1632, 1689, 1699, 1769, 3055, 3057, 3122, 3135, 3154, 3161, 3162, 3170, 3184, 3192, 3216, 3644
Zero-point energy: 513.3 kJ/mol
Entropy at 298.15 K (vibrations below 60 cm^-1 counted as 60): 495.8 J/(mol K)
Rotational constants (GHz): 4.492, 0.207, 0.200